Computed bonds broken and formed (gas phase, 298.15 K, bond dissociation enthalpies in kcal/mol, machine-learned potential, ±0.5 kcal/mol)

C#Cc1ccc2nc(Cl)[nH]c2c1 + [H][H] → C#Cc1ccc2nc[nH]c2c1 + Cl
Broken: C-Cl in C#Cc1ccc2nc(Cl)[nH]c2c1 98.7, H-H in [H][H] 104.1
Formed: C-H in C#Cc1ccc2nc[nH]c2c1 115.9, Cl-H in Cl 103.0
ΔH = 202.8 - 218.9 = -16.1 kcal/mol

CCC1(O)CC(Cl)CC1C + N → CCN + CC1CC(Cl)CC1O
Broken: C-C in CCC1(O)CC(Cl)CC1C 85.0, N-H in N 107.2
Formed: C-N in CCN 85.1, C-H in CC1CC(Cl)CC1O 94.0
ΔH = 192.2 - 179.1 = 13.1 kcal/mol